**Acidities of CC(=O)c1cccc2cc(N(C)C)[nH]c12 (computed, isolated molecules, 298.15 K, machine-learned potential, ±3 kJ/mol)**

| ion formed | atom | deprotonation enthalpy (kJ/mol) |
| --- | --- | --- |
| CC(=O)c1cccc2cc(N(C)C)[n-]c12 | N | 1436.7 |
| [CH2-]C(=O)c1cccc2cc(N(C)C)[nH]c12 | C | 1499.3 |